Tautomeric equilibria, calculated (gas phase, 298.15 K, ±1.4 to 3 kJ/mol):

tautomer A: tautomer B, ΔH (A to B) (kJ/mol), ΔG (A to B) (kJ/mol), B at equilibrium (%)
CC(C)C1=NC(=CC(=O)c2ccccc2)NC=C1: CC(C)c1ccnc(CC(=O)c2ccccc2)n1, -16.0, -17.6, >99
CC(C)C1=CC=NC(=CC(=O)c2ccccc2)N1: CC(C)c1ccnc(CC(=O)c2ccccc2)n1, -13.2, -15.4, >99
CC(C)=C1C=CN=C(C=C(O)c2ccccc2)N1: CC(C)c1ccnc(CC(=O)c2ccccc2)n1, -59.4, -57.2, >99
CC(C)=C1C=CNC(C=C(O)c2ccccc2)=N1: CC(C)c1ccnc(CC(=O)c2ccccc2)n1, -63.7, -58.8, >99
N=C1C=CC(=C(O)C(=O)F)C=C1: Nc1ccc(C(=O)C(=O)F)cc1, -88.1, -90.3, >99
N=C1C=CC(C(=O)C(=O)F)C=C1: Nc1ccc(C(=O)C(=O)F)cc1, -131.7, -130.8, >99
N=C1C=CC(C(=O)C(=O)F)=CC1: Nc1ccc(C(=O)C(=O)F)cc1, -122.7, -120.5, >99
CC(OO)=C(O)O: CC(OO)C(=O)O, -94.9, -89.7, >99
O=S(=O)(O)OCC(O)=NCc1ccccc1: O=C(COS(=O)(=O)O)NCc1ccccc1, -52.2, -52.3, >99
O=S(=O)(O)OC=C(O)NCc1ccccc1: O=C(COS(=O)(=O)O)NCc1ccccc1, -122.2, -119.8, >99
O=c1[nH]c(-c2ccccc2)co1: Oc1nc(-c2ccccc2)co1, 36.9, 37.8, <1